Conformers of Br[C@@H](CC1CC1)Oc1ccccc1, computed (isolated molecules, atoms numbered as in the SMILES, hydrogens last, ±0.1 kcal/mol):

conformer	shape	energy above the lowest (kcal/mol)
1	Br1-C2-C3-C4 -175°; C2-C3-C4-C5 150°; Br1-C2-O7-C8 80°; C2-O7-C8-C9 171°	0.00
2	Br1-C2-C3-C4 -65°; C2-C3-C4-C5 -79°; Br1-C2-O7-C8 76°; C2-O7-C8-C9 175°	0.29
3	Br1-C2-C3-C4 -174°; C2-C3-C4-C5 77°; Br1-C2-O7-C8 80°; C2-O7-C8-C9 69°	0.95
4	Br1-C2-C3-C4 62°; C2-C3-C4-C5 84°; Br1-C2-O7-C8 78°; C2-O7-C8-C9 171°	1.19
5	Br1-C2-C3-C4 66°; C2-C3-C4-C5 -165°; Br1-C2-O7-C8 76°; C2-O7-C8-C9 -5°	1.23